**Tautomers, computed (gas phase, 298.15 K, from a machine-learned potential, ±1.4 kJ/mol)**

| tautomer A | tautomer B | ΔH (A to B) (kJ/mol) | ΔG (A to B) (kJ/mol) |
| --- | --- | --- | --- |
| O=C1COC=C1O | Oc1cocc1O | 30 | 28 |
| O=C1COCC1=O | Oc1cocc1O | -2 | -2 |
| OC1=COCC1=S | Oc1cocc1S | -9 | -10 |
| O=C1COCC1=S | Oc1cocc1S | -47 | -46 |
| O=C1COC=C1S | Oc1cocc1S | 18 | 19 |
| S=C1C=COC1 | Sc1ccoc1 | -16 | -20 |
| S=C1COCC1=S | Sc1cocc1S | -81 | -82 |
| S=C1COC=C1S | Sc1cocc1S | -14 | -17 |
| C#Cc1cscc1C(=C)O | C#Cc1cscc1C(C)=O | -47 | -48 |
| C#Cc1cscc1C(=N)O | C#Cc1cscc1C(N)=O | -49 | -50 |
| C#CC1=CSCC1=O | C#Cc1cscc1O | -11 | -9 |
| C=Cc1cscc1C(=N)O | C=Cc1cscc1C(N)=O | -52 | -53 |